## Calculated reaction energies (gas phase, 298.15 K, machine-learned potential, ±3 kJ/mol)

| reaction | heat of reaction (kJ/mol) | Gibbs energy of reaction (kJ/mol) | log10 K |
| --- | --- | --- | --- |
| C=CCS(=O)(=O)NCC(N)=O + BrBr -> NC(=O)CNS(=O)(=O)CC(Br)CBr | -103 | -52 | 9.2 |
| C=CCS(=O)(=O)NCC(N)=O + ClCl -> C=CCS(=O)(=O)NC(Cl)C(N)=O + Cl | -110 | -106 | 18.5 |
| C=C(C)[SiH2]Cc1cccs1 + Cl -> CC(C)(Cl)[SiH2]Cc1cccs1 | -67 | -20 | 3.5 |
| C=C(C)[SiH2]Cc1cccs1 + O[N+](=O)[O-] -> C=C(C)[SiH2]Cc1sccc1[N+](=O)[O-] + O | -128 | -120 | 21.1 |
| O=[N+]([O-])c1ccc(CO)cc1 + ClCl -> O=[N+]([O-])c1ccc(CO)c(Cl)c1 + Cl | -120 | -117 | 20.5 |
| O=[N+]([O-])c1ccc(CO)cc1 + O[N+](=O)[O-] -> O=[N+]([O-])c1ccc(CO)cc1[N+](=O)[O-] + O | -80 | -74 | 12.9 |
| O=C1CC(C(F)(F)F)CN1Cl + C -> CC1CC(=O)N(Cl)C1 + FC(F)F | 28 | 21 | -3.7 |
| O=C1CC(C(F)(F)F)CN1Cl + ClCl -> O=C1CC(C(F)(F)F)C(Cl)N1Cl + Cl | -123 | -120 | 21.1 |
| C#CCOc1cccc(CO)c1 + ClCl -> C#CCOc1cccc(CO)c1Cl + Cl | -113 | -109 | 19.1 |
| C#CCOc1cccc(CO)c1 + C -> C#C + CCOc1cccc(CO)c1 | 10 | 9 | -1.6 |
| NC1C=C1c1cccs1 + Cl -> NC1CC1(Cl)c1cccs1 | -130 | -81 | 14.2 |
| NC1C=C1c1cccs1 + O -> NC1C(O)C1c1cccs1 | -114 | -63 | 11.0 |
| CC(=O)c1c(C)cccc1C#Cc1ccccc1 + ClCl -> CC(=O)c1c(C)ccc(Cl)c1C#Cc1ccccc1 + Cl | -119 | -117 | 20.4 |
| CC(=O)c1c(C)cccc1C#Cc1ccccc1 + O[N+](=O)[O-] -> CC(=O)c1c(C)cccc1C#Cc1ccc([N+](=O)[O-])cc1 + O | -125 | -119 | 20.8 |